# Computed isomers (gas phase, 298.15 K)

## C4H5ClN2O2 (±0.4 kcal/mol)

{"isomer": "NC(=O)[C@H]1C(=O)N[C@@H]1Cl", "enthalpy_above_the_lowest_of_these_kcal_per_mol": 0.0}
{"isomer": "N#C[C@H](N)C(=O)OCCl", "enthalpy_above_the_lowest_of_these_kcal_per_mol": 19.5}
{"isomer": "CCOc1nnc(Cl)o1", "enthalpy_above_the_lowest_of_these_kcal_per_mol": 40.1}
{"isomer": "N#C[C@H](CCl)C[N+](=O)[O-]", "enthalpy_above_the_lowest_of_these_kcal_per_mol": 77.9}
{"isomer": "N#CCC[C@H](Cl)[N+](=O)[O-]", "enthalpy_above_the_lowest_of_these_kcal_per_mol": 78.1}
{"isomer": "O=[N+]([O-])/C=C/C=N/CCl", "enthalpy_above_the_lowest_of_these_kcal_per_mol": 99.4}

## C6H10N2O3 (±0.2 kcal/mol)

{"isomer": "O=[N+]([O-])[C@H]1CC[C@H](/C=N/O)C1", "enthalpy_above_the_lowest_of_these_kcal_per_mol": 0.0}
{"isomer": "O=[N+]([O-])[C@H]1CC[C@@H](/C=N/O)C1", "enthalpy_above_the_lowest_of_these_kcal_per_mol": 0.3}
{"isomer": "O=[N+]([O-])[C@H]1CC[C@@H](/C=N\\O)C1", "enthalpy_above_the_lowest_of_these_kcal_per_mol": 1.0}
{"isomer": "O=[N+]([O-])[C@H]1CC[C@H](/C=N\\O)C1", "enthalpy_above_the_lowest_of_these_kcal_per_mol": 1.5}

## C12H11ClO (±0.2 kcal/mol)

{"isomer": "Clc1ccc(/C=C/C=C/[C@H]2CO2)cc1", "enthalpy_above_the_lowest_of_these_kcal_per_mol": 0.0}
{"isomer": "Clc1ccc(/C=C/C=C\\[C@H]2CO2)cc1", "enthalpy_above_the_lowest_of_these_kcal_per_mol": 1.0}
{"isomer": "Clc1ccc(/C=C\\C=C\\[C@H]2CO2)cc1", "enthalpy_above_the_lowest_of_these_kcal_per_mol": 1.8}
{"isomer": "Clc1ccc(/C=C\\C=C/[C@H]2CO2)cc1", "enthalpy_above_the_lowest_of_these_kcal_per_mol": 3.4}

## C11H9N7O (±0.8 kcal/mol)

{"isomer": "O=C(Nc1ccc2nncnc2c1)Nc1cnc[nH]1", "enthalpy_above_the_lowest_of_these_kcal_per_mol": 0.0}
{"isomer": "C#C[C@](N)(COc1ccccn1)n1nnnc1C#N", "enthalpy_above_the_lowest_of_these_kcal_per_mol": 82.7}
{"isomer": "ONc1ccn(/C=C/c2nncc3nnccc23)n1", "enthalpy_above_the_lowest_of_these_kcal_per_mol": 99.5}

## CH4N2 (±0.17 kcal/mol)

{"isomer": "N=CN", "enthalpy_above_the_lowest_of_these_kcal_per_mol": 0.0}
{"isomer": "C=NN", "enthalpy_above_the_lowest_of_these_kcal_per_mol": 28.9}

## C8H11NSi (±0.2 kcal/mol)

{"isomer": "[SiH3][C@H]1N[C@@H]1c1ccccc1", "enthalpy_above_the_lowest_of_these_kcal_per_mol": 0.0}
{"isomer": "[SiH3][C@H]1N[C@H]1c1ccccc1", "enthalpy_above_the_lowest_of_these_kcal_per_mol": 1.1}

## C8H9NO (±0.5 kcal/mol)

{"isomer": "COc1ccc(C=N)cc1", "enthalpy_above_the_lowest_of_these_kcal_per_mol": 0.0}
{"isomer": "C=CCC(=O)/C=C/CC#N", "enthalpy_above_the_lowest_of_these_kcal_per_mol": 17.5}
{"isomer": "C#C[C@H](C#N)CCC(C)=O", "enthalpy_above_the_lowest_of_these_kcal_per_mol": 30.1}
{"isomer": "C#Cc1cc(C(C)C)no1", "enthalpy_above_the_lowest_of_these_kcal_per_mol": 52.3}
{"isomer": "C#C[C@](O)(C#N)CC1CC1", "enthalpy_above_the_lowest_of_these_kcal_per_mol": 57.8}
{"isomer": "C#CC/C(CC#CC)=N/O", "enthalpy_above_the_lowest_of_these_kcal_per_mol": 95.6}

## C11H19BN6O5 (±0.3 kcal/mol)

{"isomer": "O=C(COB(O)ONc1nnn[nH]1)[C@H]1CCC[C@@H](/C=N/O)CC1", "enthalpy_above_the_lowest_of_these_kcal_per_mol": 0.0}
{"isomer": "O=C(COB(O)ONc1nnn[nH]1)[C@H]1CCC[C@@H](/C=N\\O)CC1", "enthalpy_above_the_lowest_of_these_kcal_per_mol": 4.4}
{"isomer": "O=C(COB(O)ONc1nnn[nH]1)[C@H]1CCC[C@H](/C=N/O)CC1", "enthalpy_above_the_lowest_of_these_kcal_per_mol": 6.0}
{"isomer": "O=C(COB(O)ONc1nnn[nH]1)[C@H]1CCC[C@H](/C=N\\O)CC1", "enthalpy_above_the_lowest_of_these_kcal_per_mol": 12.2}